Reaction enthalpies from bond strengths (computed, isolated molecules, 298.15 K, bond dissociation enthalpies in kcal/mol, ±0.5 kcal/mol)

CC#CCC(CC)=NC + [H][H] → CC + CC#CCC=NC
Broken: C-C in CC#CCC(CC)=NC 87.4, H-H in [H][H] 104.1
Formed: C-H in CC 101.0, C-H in CC#CCC=NC 98.3
ΔH = 191.5 - 199.3 = -7.8 kcal/mol

CC#CCC(CN)=NC + OO → CN=C(O)CN + CC#CCO
Broken: C-C in CC#CCC(CN)=NC 74.5, O-O in OO 50.1
Formed: C-O in CN=C(O)CN 106.4, C-O in CC#CCO 80.6
ΔH = 124.6 - 187.0 = -62.4 kcal/mol